Isomers (computed, isolated molecules, 298.15 K, machine-learned potential, ±1.1 kJ/mol)

C5H7FO3S:

isomer: enthalpy above the lowest of these (kJ/mol)
C[S@@](=O)/C=C/C(=O)OCF: 0.0
C[S@@](=O)/C=C\C(=O)OCF: 10.2

C13H23N3:

C#C[C@@H]1C[C@H](CN)[C@@H](C)[C@@H]2CCN[C@H]2CN1: 3.4
C#C[C@@H]1C[C@@H](CN)[C@@H](C)[C@H]2CCN[C@H]2CN1: 17.5
C#C[C@@H]1C[C@H](CN)[C@@H](C)[C@H]2CCN[C@@H]2CN1: 0.0
C#C[C@@H]1C[C@H](CN)[C@@H](C)[C@H]2CCN[C@H]2CN1: 20.5

C8H11NO2:

CC(=O)O/C=C/C=C\C=C\N: 2.9
CC(=O)O/C=C/C=C\C=C/N: 4.5
CC(=O)O/C=C/C=C/C=C\N: 0.0

C17H19N:

NCC/C=C\c1cccc(Cc2ccccc2)c1: 0.3
NCC/C=C/c1cccc(Cc2ccccc2)c1: 0.0

C14H21N5O3S:

CC1(C)CC(/C=N/O)(CCC[C@@H]2S[C@]2(O)/N=C\c2nnno2)C1: 40.4
CC1(C)CC(/C=N/O)(CCC[C@@H]2S[C@]2(O)/N=C/c2nnno2)C1: 0.0
CC1(C)CC(/C=N/O)(CCC[C@@H]2S[C@@]2(O)/N=C\c2nnno2)C1: 41.9
CC1(C)CC(/C=N/O)(CCC[C@@H]2S[C@@]2(O)/N=C/c2nnno2)C1: 19.1

C20H17N3O:

N#Cc1ccc2cc(C#C[C@@H]3CCC[C@H](CO)[C@H]3C#N)ncc2c1: 0.0
N#Cc1ccc2cc(C#C[C@@H]3CCC[C@@H](CO)[C@@H]3C#N)ncc2c1: 5.7
N#Cc1ccc2cc(C#C[C@@H]3CCC[C@@H](CO)[C@H]3C#N)ncc2c1: 17.1
N#Cc1ccc2cc(C#C[C@@H]3CCC[C@H](CO)[C@@H]3C#N)ncc2c1: 4.3

C4H4ClFO2:

O=C1O[C@@H](Cl)C[C@H]1F: 5.9
O=C1O[C@@H](Cl)C[C@@H]1F: 0.0

C13H21NO5:

COC(=O)[C@@H]1CN(CO)CC[C@@H]1C(=O)[C@H]1C[C@H]1OC: 19.0
COC(=O)[C@@H]1CN(CO)CC[C@@H]1C(=O)[C@H]1C[C@@H]1OC: 0.0
COC(=O)[C@@H]1CN(CO)CC[C@@H]1C(=O)[C@@H]1C[C@@H]1OC: 14.9
COC(=O)[C@@H]1CN(CO)CC[C@@H]1C(=O)[C@@H]1C[C@H]1OC: 2.0